Distorted molecules: calculated positions (Å), displacements from the relaxed shape (Å), forces (eV/Å, ±0.009) and work on the way back, half of force times distance (eV); atoms in the order of the SMILES, hydrogens last

## COC(=O)[C@@H]1CC[C@@H](C2CC2)C1

atom x y z dx dy dz Fx Fy Fz work
C1 -4.323 -0.849 -1.023 0.038 0.045 0.043 -1.432 -1.623 -3.476 0.138
O2 -3.346 0.120 -0.815 0.018 0.021 -0.008 -2.837 2.309 -1.408 -0.004
C3 -2.301 -0.377 -0.370 -0.054 -0.008 -0.148 5.848 -4.609 5.200 0.524
O4 -2.203 -1.640 -0.032 -0.108 -0.112 -0.103 0.127 5.067 -1.611 0.208
C5 -1.118 0.720 -0.038 0.111 -0.005 0.011 -5.343 1.108 -2.425 0.313
C6 -0.458 0.991 -1.452 0.005 0.059 -0.063 1.085 -7.989 2.215 0.303
C7 0.926 0.966 -1.043 -0.072 -0.113 -0.070 1.069 5.192 5.374 0.520
C8 1.103 -0.001 0.208 -0.025 -0.111 0.007 -2.931 7.956 1.669 0.399
C9 2.312 0.232 0.897 -0.075 -0.027 -0.106 2.196 2.872 4.840 0.378
C10 2.870 -1.082 1.859 -0.025 -0.180 0.052 -0.649 3.741 -7.099 0.513
C11 3.463 -0.455 0.534 -0.168 0.007 -0.035 7.646 -3.466 -1.267 0.632
C12 -0.171 0.330 1.026 -0.018 -0.053 0.030 2.615 4.754 -1.845 0.177
H13 -5.196 -0.433 -1.549 -0.001 -0.070 -0.042 0.313 0.595 0.801 0.038
H14 -4.602 -1.377 -0.132 0.056 0.004 0.009 0.101 -0.196 0.264 -0.004
H15 -3.934 -1.532 -1.849 0.043 0.113 -0.095 -0.352 0.270 1.560 0.066
H16 -1.674 1.717 0.162 0.092 0.081 -0.049 0.589 -1.725 0.131 0.046
H17 -0.905 1.722 -1.944 -0.055 -0.057 0.008 -1.506 3.179 -2.375 0.059
H18 -0.522 -0.106 -1.998 0.048 -0.150 0.017 -0.495 2.705 0.546 0.210
H19 1.341 2.098 -0.690 0.148 0.002 -0.070 -1.648 -2.158 -0.053 0.122
H20 1.735 0.892 -1.586 0.040 0.025 0.197 3.498 -1.512 -4.179 0.361
H21 1.140 -0.799 -0.299 0.060 0.113 -0.109 -0.223 -7.080 -2.716 0.259
H22 2.631 1.364 1.440 0.099 0.123 0.001 -1.649 -3.313 -1.679 0.286
H23 2.252 -1.872 1.794 -0.079 -0.049 0.041 -1.874 -2.526 -0.404 -0.128
H24 3.244 -0.829 2.714 -0.107 -0.125 -0.050 2.266 1.483 4.664 0.331
H25 3.694 -1.182 -0.426 0.135 -0.092 -0.120 -1.465 1.837 2.298 0.321
H26 4.632 0.027 0.685 0.049 -0.006 -0.012 -3.600 -0.978 -0.181 0.084
H27 -0.542 -0.379 1.597 -0.098 0.081 -0.023 -1.508 -3.572 2.703 0.102
H28 -0.017 1.310 1.714 -0.026 0.064 0.069 0.158 -2.317 -1.547 0.130

Sum of the work: 6.383 eV. Energy above the relaxed shape: 6.744 eV

## NC(=O)[C@H]1C=C[C@H](c2ccccc2)C=C1

atom x y z dx dy dz Fx Fy Fz work
N1 2.562 1.036 -3.098 0.005 -0.070 0.021 -0.251 3.913 -4.861 0.189
C2 1.192 1.259 -3.423 -0.055 -0.077 -0.036 4.827 0.236 0.285 0.147
O3 0.817 2.049 -4.224 -0.056 -0.032 0.047 -0.274 1.390 -1.992 0.061
C4 0.303 0.585 -2.577 0.054 -0.035 -0.107 -3.409 1.198 3.595 0.305
C5 0.781 -0.587 -1.842 0.005 0.062 0.030 0.192 -2.493 -7.213 0.185
C6 0.959 -0.781 -0.620 0.021 0.057 -0.059 1.193 -5.403 6.539 0.334
C7 0.672 0.114 0.482 0.093 -0.062 -0.006 -0.832 3.288 -1.179 0.137
C8 -0.235 -0.304 1.506 0.129 0.116 -0.011 -6.535 -4.581 3.315 0.705
C9 -0.032 -0.287 2.921 0.047 0.061 0.044 -12.398 -6.842 -3.585 0.579
C10 -0.953 -1.023 3.956 0.008 -0.148 0.139 -0.143 2.511 -14.655 1.205
C11 -2.166 -1.357 3.444 -0.027 0.127 0.044 0.098 -2.480 -0.766 0.176
C12 -2.481 -1.626 2.099 -0.050 -0.067 0.058 8.398 5.791 -0.936 0.431
C13 -1.606 -1.032 1.115 -0.055 -0.003 0.008 1.226 0.769 -1.517 0.041
C14 0.076 1.395 -0.085 0.094 -0.021 0.031 -2.428 4.547 -5.049 0.240
C15 -0.176 1.723 -1.578 0.008 0.115 -0.154 3.666 -6.377 6.966 0.888
H16 3.269 1.737 -3.575 0.028 0.079 0.028 -2.090 -2.202 1.613 0.094
H17 2.803 0.561 -2.308 -0.025 -0.008 0.008 0.789 -1.274 2.250 -0.004
H18 -0.616 0.445 -3.108 -0.020 0.045 0.018 -0.408 -0.843 -0.661 0.021
H19 1.040 -1.478 -2.569 0.001 -0.035 -0.009 -0.490 1.716 1.483 0.037
H20 1.262 -1.913 -0.144 -0.058 -0.127 0.057 -0.590 3.073 -1.806 0.229
H21 1.559 0.325 0.996 0.067 -0.131 -0.031 1.748 0.649 0.606 -0.007
H22 0.760 0.051 3.100 -0.079 -0.074 -0.105 11.752 5.009 3.862 0.852
H23 -0.793 -0.898 4.826 -0.067 -0.087 -0.044 2.230 1.213 11.305 0.376
H24 -2.847 -1.902 3.997 -0.025 -0.005 -0.130 -1.360 -0.435 2.195 0.125
H25 -3.295 -1.962 1.739 0.052 0.068 0.028 -5.785 -2.650 -1.767 0.265
H26 -1.900 -1.041 -0.122 -0.120 0.043 -0.173 0.908 -0.163 3.750 0.382
H27 -0.405 2.264 0.563 -0.058 0.086 -0.018 1.350 -2.216 -0.854 0.127
H28 -0.621 2.562 -1.912 0.008 0.038 -0.121 -1.384 2.657 -0.923 -0.101

Sum of the work: 8.021 eV. Energy above the relaxed shape: 8.093 eV

## CC(C)(C)/C=C/C=C\Oc1ccccc1

atom x y z dx dy dz Fx Fy Fz work
C1 -1.193 -2.389 1.885 0.000 0.000 0.000 0.039 0.295 -0.135 0.000
C2 -1.466 -1.193 2.790 0.000 0.000 0.000 -0.076 0.972 0.278 0.000
C3 -2.944 -1.190 3.194 0.000 0.000 0.000 -0.007 -0.061 0.020 0.000
C4 -0.608 -1.305 4.054 0.000 0.000 0.000 -0.001 -0.072 0.021 0.000
C5 -1.173 0.188 2.167 -0.016 0.071 0.049 1.356 -4.680 -4.223 0.280
C6 -0.691 0.297 0.875 0.000 0.000 0.000 -0.666 0.752 1.903 0.000
C7 -0.426 1.611 0.319 0.000 0.000 0.000 0.046 -0.081 -0.139 0.000
C8 0.020 1.834 -0.922 0.000 0.000 0.000 0.004 0.071 -0.027 0.000
O9 0.186 0.805 -1.811 0.000 0.000 0.000 0.005 -0.005 0.005 0.000
C10 1.161 0.951 -2.763 0.000 0.000 0.000 0.023 -0.004 -0.014 0.000
C11 0.994 0.218 -3.935 0.000 0.000 0.000 -0.018 0.006 0.027 0.000
C12 1.957 0.292 -4.929 0.000 0.000 0.000 0.014 -0.011 -0.041 0.000
C13 3.082 1.097 -4.765 0.000 0.000 0.000 0.000 -0.008 -0.006 0.000
C14 3.240 1.818 -3.590 0.000 0.000 0.000 0.010 0.003 0.004 0.000
C15 2.286 1.746 -2.578 0.000 0.000 0.000 -0.026 -0.008 -0.001 0.000
H16 -0.145 -2.431 1.590 0.000 0.000 0.000 0.017 -0.012 -0.008 0.000
H17 -1.803 -2.348 0.982 0.000 0.000 0.000 0.007 -0.009 -0.001 0.000
H18 -1.434 -3.313 2.412 0.000 0.000 0.000 -0.008 0.039 0.042 0.000
H19 -3.586 -1.123 2.315 0.000 0.000 0.000 0.005 -0.004 0.004 0.000
H20 -3.193 -2.104 3.736 0.000 0.000 0.000 -0.031 -0.024 0.012 0.000
H21 -3.168 -0.342 3.842 0.000 0.000 0.000 -0.008 -0.004 0.013 0.000
H22 0.452 -1.330 3.801 0.000 0.000 0.000 -0.008 0.008 0.001 0.000
H23 -0.780 -0.457 4.718 0.000 0.000 0.000 -0.001 -0.014 0.005 0.000
H24 -0.854 -2.217 4.599 0.000 0.000 0.000 0.011 -0.019 0.032 0.000
H25 -1.344 0.998 2.730 0.000 0.000 0.000 -0.609 2.920 1.994 0.000
H26 -0.494 -0.551 0.233 0.000 0.000 0.000 -0.086 -0.058 0.224 0.000
H27 -0.608 2.480 0.937 0.000 0.000 0.000 0.005 0.004 -0.006 0.000
H28 0.212 2.825 -1.313 0.000 0.000 0.000 0.004 -0.008 -0.010 0.000
H29 0.111 -0.395 -4.046 0.000 0.000 0.000 0.004 0.000 -0.002 0.000
H30 1.826 -0.277 -5.840 0.000 0.000 0.000 0.002 0.016 0.023 0.000
H31 3.829 1.156 -5.544 0.000 0.000 0.000 -0.007 -0.001 0.002 0.000
H32 4.115 2.436 -3.447 0.000 0.000 0.000 -0.006 -0.005 0.000 0.000
H33 2.427 2.283 -1.651 0.000 0.000 0.000 0.004 0.004 0.005 0.000

Sum of the work: 0.280 eV. Energy above the relaxed shape: 0.265 eV

## OCC/C=C/[C@@H]1C[C@H]1[SiH3]

atom x y z dx dy dz Fx Fy Fz work
O1 -3.447 -0.231 0.804 0.000 -0.004 -0.007 0.150 0.271 0.257 0.001
C2 -3.019 1.077 1.167 0.032 -0.006 -0.005 -1.458 0.236 0.396 0.025
C3 -1.654 1.110 1.810 0.000 0.000 0.030 0.867 0.281 -1.659 0.025
C4 -0.597 0.660 0.806 0.033 0.002 0.021 -1.141 1.400 -0.476 0.022
C5 -0.017 -0.524 0.835 -0.018 -0.006 -0.007 0.950 -1.156 0.698 0.008
C6 1.022 -1.019 -0.128 0.013 -0.009 -0.002 -0.392 -0.021 0.174 0.003
C7 2.491 -0.743 0.095 0.026 -0.031 -0.002 -2.317 2.234 0.123 0.065
C8 1.694 -0.065 -1.095 -0.037 0.008 -0.030 0.890 -1.649 1.059 0.039
Si9 2.097 -0.625 -2.787 -0.001 0.004 0.001 -0.112 -0.313 -0.620 0.001
H10 -2.745 -0.596 0.268 -0.012 0.010 -0.022 0.163 -0.229 -0.172 0.000
H11 -3.099 1.734 0.289 -0.008 -0.018 -0.017 0.321 0.011 0.167 0.003
H12 -3.779 1.441 1.895 0.005 0.009 -0.002 0.486 -0.250 -0.457 -0.001
H13 -1.438 2.132 2.117 -0.001 0.003 0.009 -0.012 0.027 0.176 -0.001
H14 -1.620 0.453 2.640 0.017 -0.009 -0.017 -0.109 -0.535 1.002 0.007
H15 -0.471 1.340 -0.067 -0.029 0.018 -0.013 0.143 -0.525 0.688 0.011
H16 -0.236 -1.187 1.708 -0.021 -0.006 0.032 0.218 0.478 -0.815 0.017
H17 0.795 -2.023 -0.480 -0.013 -0.019 0.030 0.131 0.125 -0.171 0.005
H18 3.170 -1.502 -0.092 -0.013 -0.010 0.020 1.179 -1.195 -0.448 0.006
H19 2.695 -0.074 0.934 -0.013 -0.003 0.003 0.121 -0.280 -0.340 0.001
H20 1.484 0.957 -0.931 -0.023 -0.021 -0.006 -0.140 0.876 0.173 0.008
H21 2.374 -2.096 -2.747 -0.003 -0.016 -0.003 -0.074 0.318 0.019 0.002
H22 0.951 -0.369 -3.706 -0.001 0.020 -0.018 0.173 -0.091 0.113 0.002
H23 3.280 0.057 -3.362 0.002 -0.011 -0.024 -0.039 -0.010 0.115 0.001

Sum of the work: 0.251 eV. Energy above the relaxed shape: 0.253 eV